## Bond lengths and angles of CC(=O)[C@H]1CC[C@H]([S@@](C)=O)C1, calculated (isolated molecules, atoms numbered as in the SMILES, hydrogens last)

bond: length (Å)
- C1-C2: 1.507
- C2=O3: 1.214
- C2-C4: 1.515
- C4-C5: 1.541
- C5-C6: 1.528
- C6-C7: 1.543
- C7-S8: 1.815
- S8-C9: 1.796
- S8=O10: 1.487
- C7-C11: 1.539
- C11-C4: 1.529

angle: value (degrees)
- C1-C2-O3: 121.7
- C1-C2-C4: 116.6
- O3-C2-C4: 121.6
- C2-C4-C5: 109.2
- C2-C4-C11: 112.2
- C5-C4-C11: 102.6
- C4-C5-C6: 103.2
- C5-C6-C7: 104.6
- C6-C7-S8: 108.3
- C6-C7-C11: 106.5
- S8-C7-C11: 112.0
- C7-S8-C9: 97.6
- C7-S8-O10: 106.8
- C9-S8-O10: 106.4